# Computed conformers (gas phase, atoms numbered as in the SMILES, hydrogens last, ±0.004 eV)

## CP(C)NC[C@@]1(P(C)C)CCCC[C@@H]1N

conformer	shape	ΔE (eV)
1	C1-P2-N4-C5 91°; P2-N4-C5-C6 144°; N4-C5-C6-P7 60°; C5-C6-P7-C8 159°; C13-C14-N15-H40 -54°; C5 on C6 axial; P7 on C6 equatorial; N15 on C14 axial	0.000
2	C1-P2-N4-C5 90°; P2-N4-C5-C6 152°; N4-C5-C6-P7 -87°; C5-C6-P7-C8 49°; C13-C14-N15-H40 48°; C5 on C6 axial; P7 on C6 equatorial; N15 on C14 axial	0.026
3	C1-P2-N4-C5 34°; P2-N4-C5-C6 177°; N4-C5-C6-P7 -50°; C5-C6-P7-C8 -147°; C13-C14-N15-H40 -50°; C5 on C6 equatorial; P7 on C6 axial; N15 on C14 equatorial	0.090
4	C1-P2-N4-C5 94°; P2-N4-C5-C6 174°; N4-C5-C6-P7 47°; C5-C6-P7-C8 45°; C13-C14-N15-H40 49°; C5 on C6 axial; P7 on C6 equatorial; N15 on C14 axial	0.096
5	C1-P2-N4-C5 -164°; P2-N4-C5-C6 155°; N4-C5-C6-P7 -50°; C5-C6-P7-C8 -147°; C13-C14-N15-H40 175°; C5 on C6 equatorial; P7 on C6 axial; N15 on C14 equatorial	0.118

## CN(C)/C(CCN)=N/O

conformer	shape	ΔE (eV)
1	C1-N2-C4-C5 40°; N2-C4-C5-C6 80°; C4-C5-C6-N7 -68°; C5-C6-N7-H20 -179°; C4-N8-O9-H22 -178°	0.000
2	C1-N2-C4-C5 179°; N2-C4-C5-C6 -63°; C4-C5-C6-N7 -56°; C5-C6-N7-H20 63°; C4-N8-O9-H22 178°	0.004
3	C1-N2-C4-C5 -179°; N2-C4-C5-C6 -68°; C4-C5-C6-N7 176°; C5-C6-N7-H20 65°; C4-N8-O9-H22 178°	0.036
4	C1-N2-C4-C5 47°; N2-C4-C5-C6 85°; C4-C5-C6-N7 -66°; C5-C6-N7-H20 -65°; C4-N8-O9-H22 -179°	0.045
5	C1-N2-C4-C5 -180°; N2-C4-C5-C6 65°; C4-C5-C6-N7 177°; C5-C6-N7-H20 -59°; C4-N8-O9-H22 -180°	0.051

## CP(C)[C@@H](Cl)CO

conformer	shape	ΔE (eV)
1	C1-P2-C4-Cl5 -50°; P2-C4-C6-O7 172°; C4-C6-O7-H17 58°	0.000
2	C1-P2-C4-Cl5 -46°; P2-C4-C6-O7 -65°; C4-C6-O7-H17 -61°	0.012
3	C1-P2-C4-Cl5 68°; P2-C4-C6-O7 179°; C4-C6-O7-H17 59°	0.045
4	C1-P2-C4-Cl5 177°; P2-C4-C6-O7 -51°; C4-C6-O7-H17 -55°	0.077
5	C1-P2-C4-Cl5 58°; P2-C4-C6-O7 -58°; C4-C6-O7-H17 -171°	0.106

## Nc1cccc2[nH]c(S[C@@H]3CCCSC3)c(C(F)(F)F)c12

conformer	shape	ΔE (eV)
1	H22-N1-C2-C3 150°; N7-C8-S9-C10 -98°; C8-S9-C10-C11 167°; C8-C16-C17-F18 -8°; S9 on C10 axial	0.000
2	H22-N1-C2-C3 18°; N7-C8-S9-C10 81°; C8-S9-C10-C11 -175°; C8-C16-C17-F18 -7°; S9 on C10 equatorial	0.005
3	H22-N1-C2-C3 18°; N7-C8-S9-C10 109°; C8-S9-C10-C11 -54°; C8-C16-C17-F18 114°; S9 on C10 equatorial	0.006
4	H22-N1-C2-C3 19°; N7-C8-S9-C10 -91°; C8-S9-C10-C11 57°; C8-C16-C17-F18 118°; S9 on C10 equatorial	0.014
5	H22-N1-C2-C3 18°; N7-C8-S9-C10 110°; C8-S9-C10-C11 -64°; C8-C16-C17-F18 -127°; S9 on C10 axial	0.058

## C=C(c1ncon1)[C@@H](O)[C@@H](C[C@@]1(N)NCCCS1)C(F)(F)F

conformer	shape	ΔE (eV)
1	C1-C2-C3-N4 -6°; C1-C2-C8-O9 -4°; C2-C8-O9-H27 71°; C2-C8-C10-C11 -176°; C8-C10-C11-C12 -77°; C11 on C12 equatorial; N13 on C12 axial	0.000
2	C1-C2-C3-N4 -20°; C1-C2-C8-O9 -29°; C2-C8-O9-H27 177°; C2-C8-C10-C11 53°; C8-C10-C11-C12 -112°; C11 on C12 equatorial; N13 on C12 axial	0.004
3	C1-C2-C3-N4 103°; C1-C2-C8-O9 120°; C2-C8-O9-H27 58°; C2-C8-C10-C11 -69°; C8-C10-C11-C12 -69°; C11 on C12 equatorial; N13 on C12 axial; hydrogen bond N14-H···O9 2.19 Å	0.079
4	C1-C2-C3-N4 -171°; C1-C2-C8-O9 -132°; C2-C8-O9-H27 -67°; C2-C8-C10-C11 158°; C8-C10-C11-C12 -95°; C11 on C12 equatorial; N13 on C12 axial; hydrogen bond O9-H···N4 2.07 Å	0.105
5	C1-C2-C3-N4 161°; C1-C2-C8-O9 -5°; C2-C8-O9-H27 73°; C2-C8-C10-C11 179°; C8-C10-C11-C12 -63°; hydrogen bond N14-H···O9 2.30 Å	0.139

## C=C(c1ncon1)[C@@H](O)[C@H](C[C@@]1(N)NCCCS1)C(F)(F)F

conformer	shape	ΔE (eV)
1	C1-C2-C3-N4 -1°; C1-C2-C8-O9 -12°; C2-C8-O9-H27 -70°; C2-C8-C10-C11 -66°; C8-C10-C11-C12 120°; C11 on C12 equatorial; N13 on C12 axial	0.000
2	C1-C2-C3-N4 4°; C1-C2-C8-O9 120°; C2-C8-O9-H27 67°; C2-C8-C10-C11 176°; C8-C10-C11-C12 131°; C11 on C12 equatorial; N13 on C12 axial; hydrogen bond O9-H···N7 2.22 Å	0.010
3	C1-C2-C3-N4 -5°; C1-C2-C8-O9 -13°; C2-C8-O9-H27 82°; C2-C8-C10-C11 -67°; C8-C10-C11-C12 132°; C11 on C12 equatorial; N13 on C12 axial	0.068
4	C1-C2-C3-N4 -6°; C1-C2-C8-O9 -4°; C2-C8-O9-H27 77°; C2-C8-C10-C11 -53°; C8-C10-C11-C12 -68°; C11 on C12 equatorial; N13 on C12 axial; hydrogen bond O9-H···N14 1.85 Å	0.125
5	C1-C2-C3-N4 -161°; C1-C2-C8-O9 119°; C2-C8-O9-H27 56°; C2-C8-C10-C11 -171°; C8-C10-C11-C12 -59°; C11 on C12 equatorial; N13 on C12 axial; hydrogen bond O9-H···N4 2.06 Å	0.197